# Computed reaction energies (isolated molecules, 298.15 K, from a machine-learned potential, ±3 kJ/mol)

| reaction | ΔH (kJ/mol) | ΔG (kJ/mol) | log10 K |
| --- | --- | --- | --- |
| FC(F)(F)C1(F)CCC1 + [H][H] (hydrogen) ⇌ CCCC(F)C(F)(F)F | -128.0 | -100.2 | 17.5 |
| FC(F)(F)C1(F)CCC1 + ClCl (chlorine) ⇌ FC(F)(F)C1(F)CC(Cl)C1 + Cl (hydrogen chloride) | -120.6 | -119.6 | 20.9 |
| FC(F)(F)C1(F)CCC1 + [H][H] (hydrogen) ⇌ CCC(C)(F)C(F)(F)F | -148.0 | -117.9 | 20.6 |
| FC(F)(F)C1(F)CCC1 + ClCl (chlorine) ⇌ FC(F)(F)C1(F)CCC1Cl + Cl (hydrogen chloride) | -113.2 | -110.0 | 19.3 |
| FC(F)(F)C1(F)CCC1 + C (methane) ⇌ CC1(F)CCC1 + FC(F)F (fluoroform) | 14.6 | 7.5 | -1.3 |
| C=NC(=O)CC + ClCl (chlorine) ⇌ C=NC(=O)CCCl + Cl (hydrogen chloride) | -120.8 | -117.1 | 20.5 |
| C=NC(=O)CC + [H][H] (hydrogen) ⇌ CCC(=O)NC | -156.1 | -122.1 | 21.4 |
| C=NC(=O)CC + C (methane) ⇌ C=NC(C)=O + CC (ethane) | 7.6 | 4.2 | -0.7 |
| C=NC(=O)CC + C (methane) ⇌ C=NC=O + CCC (propane) | 47.2 | 41.7 | -7.3 |
| C=NC(=O)CC + ClCl (chlorine) ⇌ C=NC(=O)C(C)Cl + Cl (hydrogen chloride) | -120.1 | -117.3 | 20.5 |
| C1CC2CNCC2C1 + ClCl (chlorine) ⇌ ClC1NCC2CCCC21 + Cl (hydrogen chloride) | -149.4 | -146.2 | 25.6 |
| C1CC2CNCC2C1 + ClCl (chlorine) ⇌ ClC1CCC2CNCC12 + Cl (hydrogen chloride) | -127.5 | -124.8 | 21.9 |
| SN1CCOC(Cl)C1 + O (water) ⇌ OC1CN(S)CCO1 + Cl (hydrogen chloride) | 1.8 | 3.5 | -0.6 |
| SN1CCOC(Cl)C1 ⇌ SN1C=COCC1 + Cl (hydrogen chloride) | 54.7 | 7.8 | -1.4 |
| SN1CCOC(Cl)C1 + ClCl (chlorine) ⇌ SN1CC(Cl)OC(Cl)C1 + Cl (hydrogen chloride) | -122.8 | -120.8 | 21.2 |
| SN1CCOC(Cl)C1 + ClCl (chlorine) ⇌ SN1CCOC(Cl)C1Cl + Cl (hydrogen chloride) | -122.0 | -118.7 | 20.8 |
| NCN1CCOC(F)C1 + ClCl (chlorine) ⇌ NCN1CCOC(F)(Cl)C1 + Cl (hydrogen chloride) | -128.7 | -127.0 | 22.3 |
| NCN1CCOC(F)C1 + ClCl (chlorine) ⇌ NCN1CC(F)OC(Cl)C1 + Cl (hydrogen chloride) | -120.7 | -118.5 | 20.8 |
| CC(=O)Nc1ncns1 + ClCl (chlorine) ⇌ O=C(CCl)Nc1ncns1 + Cl (hydrogen chloride) | -106.1 | -101.7 | 17.8 |
| CC(=O)Nc1ncns1 + O[N+](=O)[O-] (nitric acid) ⇌ CC(=O)Nc1nc([N+](=O)[O-])ns1 + O (water) | -94.0 | -88.5 | 15.5 |
| CC(=O)Nc1ncns1 + ClCl (chlorine) ⇌ CC(=O)Nc1nc(Cl)ns1 + Cl (hydrogen chloride) | -116.4 | -114.2 | 20.0 |
| CC(=O)Nc1ncns1 + C (methane) ⇌ CC (ethane) + O=CNc1ncns1 | 41.8 | 41.2 | -7.2 |
| CC(=O)Nc1ncns1 + O (water) ⇌ CC(=O)O (acetic acid) + Nc1ncns1 | 13.2 | 6.4 | -1.1 |
| CN(C)CCCC(=O)O + C (methane) ⇌ CCC(=O)O (propionic acid) + CCN(C)C | 16.6 | 2.0 | -0.4 |
| CN(C)CCCC(=O)O + CN (methylamine) ⇌ CNC(=O)CCCN(C)C + O (water) | -25.2 | -24.0 | 4.2 |
| CN(C)CCCC(=O)O + CO (methanol) ⇌ COC(=O)CCCN(C)C + O (water) | -20.2 | -15.5 | 2.7 |
| CN(C)CCCC(=O)O ⇌ CCCN(C)C + O=C=O (carbon dioxide) | -20.9 | -69.6 | 12.2 |
| CN(C)CCCC(=O)O + C (methane) ⇌ CCCCN(C)C + O=CO (formic acid) | 48.0 | 35.2 | -6.2 |
| CN(C)CCCC(=O)O + ClCl (chlorine) ⇌ CN(C)CC(Cl)CC(=O)O + Cl (hydrogen chloride) | -123.4 | -125.0 | 21.9 |
| CN(C)CCCC(=O)O + ClCl (chlorine) ⇌ CN(C)C(Cl)CCC(=O)O + Cl (hydrogen chloride) | -149.5 | -150.5 | 26.4 |
| CSc1ccc(C)s1 + O[N+](=O)[O-] (nitric acid) ⇌ CSc1cc([N+](=O)[O-])c(C)s1 + O (water) | -122.3 | -114.4 | 20.0 |
| CSc1ccc(C)s1 + ClCl (chlorine) ⇌ CSc1sc(C)cc1Cl + Cl (hydrogen chloride) | -118.2 | -115.9 | 20.3 |
| CSc1ccc(C)s1 + ClCl (chlorine) ⇌ Cc1ccc(SCCl)s1 + Cl (hydrogen chloride) | -114.2 | -110.5 | 19.4 |
| CSc1ccc(C)s1 + O[N+](=O)[O-] (nitric acid) ⇌ CSc1sc(C)cc1[N+](=O)[O-] + O (water) | -114.0 | -106.1 | 18.6 |
| CSc1ccc(C)s1 + ClCl (chlorine) ⇌ CSc1cc(Cl)c(C)s1 + Cl (hydrogen chloride) | -119.1 | -118.0 | 20.7 |
| CSc1ccc(C)s1 + OO (hydrogen peroxide) ⇌ Cc1ccc(S(C)=O)s1 + O (water) | -205.2 | -197.8 | 34.7 |
| CSc1ccc(C)s1 + ClCl (chlorine) ⇌ CSc1ccc(CCl)s1 + Cl (hydrogen chloride) | -110.2 | -107.3 | 18.8 |